**Calculated bond lengths and angles (gas phase, atoms numbered as in the SMILES, hydrogens last)**

CC(=O)[C@H](O)S(C)(=O)=O:

bond: length (Å)
C1-C2: 1.493
C2=O3: 1.210
C2-C4: 1.535
C4-O5: 1.382
C4-S6: 1.820
S6-C7: 1.762
S6=O8: 1.436
S6=O9: 1.433

angle: value (degrees)
C1-C2-O3: 124.2
C1-C2-C4: 119.3
O3-C2-C4: 116.5
C2-C4-O5: 110.7
C2-C4-S6: 108.3
O5-C4-S6: 109.8
C4-S6-C7: 102.4
C4-S6-O8: 107.2
C4-S6-O9: 107.8
C7-S6-O8: 109.0
C7-S6-O9: 108.8
O8-S6-O9: 120.1

O=C(/C=C/[SiH3])OCCCl:

bond: length (Å)
O1=C2: 1.205
C2-C3: 1.484
C3=C4: 1.338
C4-Si5: 1.859
C2-O6: 1.349
O6-C7: 1.434
C7-C8: 1.512
C8-Cl9: 1.780

angle: value (degrees)
O1-C2-C3: 125.7
O1-C2-O6: 123.8
C3-C2-O6: 110.5
C2-C3-C4: 120.8
C3-C4-Si5: 122.7
C2-O6-C7: 115.5
O6-C7-C8: 110.0
C7-C8-Cl9: 108.6

CC(=O)O[C@H](CCN)[S@](C)=O:

bond: length (Å)
C1-C2: 1.495
C2=O3: 1.203
C2-O4: 1.355
O4-C5: 1.422
C5-C6: 1.511
C6-C7: 1.526
C7-N8: 1.459
C5-S9: 1.827
S9-C10: 1.795
S9=O11: 1.481

angle: value (degrees)
C1-C2-O3: 125.9
C1-C2-O4: 110.5
O3-C2-O4: 123.6
C2-O4-C5: 116.9
O4-C5-C6: 111.5
O4-C5-S9: 107.2
C6-C5-S9: 114.2
C5-C6-C7: 111.6
C6-C7-N8: 110.7
C5-S9-C10: 97.8
C5-S9-O11: 105.6
C10-S9-O11: 106.2